# Calculated electron affinities of radicals (gas phase, 298.15 K, machine-learned potential, ±0.5 kcal/mol)

radical: anion; electron affinity (kcal/mol)
C=C[C](NC=CCC)C(N)=O: C=C[C-](NC=CCC)C(N)=O; 34.4
C=CC([N]C=CCC)C(N)=O: C=CC([N-]C=CCC)C(N)=O; 39.2
C=CC(NC=CCC)C([NH])=O: C=CC(NC=CCC)C([NH-])=O; 75.9
C=CC([N]C=CCCO)NC(C)=O: C=CC([N-]C=CCCO)NC(C)=O; 43.8
C=CC([N]C(C)=O)NC=CCCO: C=CC([N-]C(C)=O)NC=CCCO; 78.0
[CH2]C(=O)NC(C=C)NC=CCCO: C=CC(NC=CCCO)NC([CH2-])=O; 49.4
C=CC([N]C=CCF)[N+](=O)[O-]: C=CC([N-]C=CCF)[N+](=O)[O-]; 58.9